Calculated electron affinities of radicals (gas phase, 298.15 K, ±0.6 kcal/mol)

| radical | anion | electron affinity (kcal/mol) |
| --- | --- | --- |
| [CH2]S(=O)(=O)c1nc(Br)cc([N+](=O)[O-])n1 | [CH2-]S(=O)(=O)c1nc(Br)cc([N+](=O)[O-])n1 | 67.7 |
| [CH2]C(=O)Oc1ccc(-c2ccc(Cl)cc2)s1 | [CH2-]C(=O)Oc1ccc(-c2ccc(Cl)cc2)s1 | 58.3 |
| CC(C)[C]1C(=O)NC(=O)C1N(C)C | CC(C)[C-]1C(=O)NC(=O)C1N(C)C | 49.3 |
| CC(C)C1C(=O)[N]C(=O)C1N(C)C | CC(C)C1C(=O)[N-]C(=O)C1N(C)C | 78.9 |
| CC(C)C1[C](N(C)C)C(=O)NC1=O | CC(C)C1C(=O)NC(=O)[C-]1N(C)C | 36.9 |
| [O]C(=O)N1CC(c2ccccc2)CC1=O | O=C([O-])N1CC(c2ccccc2)CC1=O | 88.5 |
| O=C(O)N1CC(c2ccccc2)[CH]C1=O | O=C(O)N1CC(c2ccccc2)[CH-]C1=O | 63.2 |
| [CH2]C(=O)OC1CCN(C(C)=O)CC1 | [CH2-]C(=O)OC1CCN(C(C)=O)CC1 | 47.9 |
| [CH2]C(=O)N1CCC(OC(C)=O)CC1 | [CH2-]C(=O)N1CCC(OC(C)=O)CC1 | 40.9 |